**Bonds broken and formed, calculated (gas phase, 298.15 K, bond dissociation enthalpies in kJ/mol, from a machine-learned potential, ±3 kJ/mol)**

Cc1cccc(NC(=O)CC(C)(C)C)c1 + hydrogen fluoride, F -> CC(C)(C)F + CC(=O)Nc1cccc(C)c1
Broken: C-C in Cc1cccc(NC(=O)CC(C)(C)C)c1 346.7, F-H in hydrogen fluoride, F 570.3
Formed: C-F in CC(C)(C)F 488.6, C-H in CC(=O)Nc1cccc(C)c1 409.4
ΔH = 917.0 - 898.0 = 19.0 kJ/mol